# Enthalpies of homolysis of CC(=O)OCC(=O)Nc1cccc(C(C)=O)c1 (calculated, gas phase, 298.15 K, ±3 kJ/mol)

bond,radicals formed,enthalpy of homolysis (kJ/mol)
C-H,CC(=O)OCC(=O)Nc1[c]ccc(C(C)=O)c1 + [H],474.4
C-H,CC(=O)OCC(=O)Nc1c[c]cc(C(C)=O)c1 + [H],471.9
C-H,CC(=O)OCC(=O)Nc1cc[c]c(C(C)=O)c1 + [H],470.6
C-H,CC(=O)OCC(=O)Nc1[c]c(C(C)=O)ccc1 + [H],469.5
C-N,CC(=O)OCC([NH])=O + CC(=O)c1c[c]ccc1,468.7
C-H,[CH2]C(=O)OCC(=O)Nc1cccc(C(C)=O)c1 + [H],412.3
C-C,CC(=O)OCC(=O)Nc1c[c]ccc1 + C[C]=O,410.7
C-O,C[C]=O + CC(=O)c1cccc(NC(=O)C[O])c1,409.6
N-H,CC(=O)OCC(=O)[N]c1cccc(C(C)=O)c1 + [H],407.9
C-H,[CH2]C(=O)c1cccc(NC(=O)COC(C)=O)c1 + [H],403.3
C-C,[CH3] + CC(=O)c1cccc(NC(=O)CO[C]=O)c1,398.9
C-H,CC(=O)O[CH]C(=O)Nc1cccc(C(C)=O)c1 + [H],385.3
C-C,[CH2]OC(C)=O + CC(=O)c1cccc(N[C]=O)c1,361.2
C-N,CC(=O)OC[C]=O + CC(=O)c1cccc([NH])c1,358.4
C-C,CC(=O)OCC(=O)Nc1cccc([C]=O)c1 + [CH3],357.3
C-O,CC([O])=O + [CH2]C(=O)Nc1cccc(C(C)=O)c1,350.8